Enthalpies of homolysis, computed (isolated molecules, 298.15 K, machine-learned potential, ±2 kJ/mol):

FC(F)C1CCC2CCCSC21:

bond	radicals formed	enthalpy of homolysis (kJ/mol)
C-F	[F] (fluorine atom) + F[CH]C1CCC2CCCSC12	508.1
C-C	F[CH]F + [CH]1CCC2CCCSC12	394.0
C-H	F[C](F)C1CCC2CCCSC21 + [H] (hydrogen atom)	426.0
C-H	FC(F)[C]1CCC2CCCSC12 + [H] (hydrogen atom)	407.9
C-H	FC(F)C1[CH]CC2CCCSC21 + [H] (hydrogen atom)	409.2
C-H	FC(F)C1C[CH]C2CCCSC21 + [H] (hydrogen atom)	410.7
C-H	FC(F)C1CC[C]2CCCSC21 + [H] (hydrogen atom)	397.6
C-H	FC(F)C1CCC2[CH]CCSC21 + [H] (hydrogen atom)	417.7
C-H	FC(F)C1CCC2C[CH]CSC21 + [H] (hydrogen atom)	411.5
C-H	FC(F)C1CCC2CC[CH]SC21 + [H] (hydrogen atom)	392.5
C-H	FC(F)C1CCC2CCCS[C]21 + [H] (hydrogen atom)	380.9

CC(CC1CC1)OC(=O)Cc1ccco1:

bond	radicals formed	enthalpy of homolysis (kJ/mol)
C-C	[CH3] (methyl radical) + O=C(Cc1ccco1)O[CH]CC1CC1	378.6
C-C	C[CH]OC(=O)Cc1ccco1 + [CH2]C1CC1	367.3
C-C	[CH2]C(C)OC(=O)Cc1ccco1 + [CH]1CC1	421.4
C-O	C[CH]CC1CC1 + [O]C(=O)Cc1ccco1	385.5
C-O	CC([O])CC1CC1 + O=[C]Cc1ccco1	429.1
C-C	CC(CC1CC1)O[C]=O + [CH2]c1ccco1	321.4
C-C	[CH2]C(=O)OC(C)CC1CC1 + [c]1ccco1	450.9
C-H	[CH2]C(CC1CC1)OC(=O)Cc1ccco1 + [H] (hydrogen atom)	430.3
C-H	C[C](CC1CC1)OC(=O)Cc1ccco1 + [H] (hydrogen atom)	418.1
C-H	CC([CH]C1CC1)OC(=O)Cc1ccco1 + [H] (hydrogen atom)	410.6
C-H	CC(C[C]1CC1)OC(=O)Cc1ccco1 + [H] (hydrogen atom)	445.1
C-H	CC(CC1[CH]C1)OC(=O)Cc1ccco1 + [H] (hydrogen atom)	455.5
C-H	CC(CC1CC1)OC(=O)[CH]c1ccco1 + [H] (hydrogen atom)	334.6
C-H	CC(CC1CC1)OC(=O)Cc1[c]cco1 + [H] (hydrogen atom)	502.6
C-H	CC(CC1CC1)OC(=O)Cc1c[c]co1 + [H] (hydrogen atom)	501.6
C-H	CC(CC1CC1)OC(=O)Cc1cc[c]o1 + [H] (hydrogen atom)	501.9